Calculated enthalpies of isomers (gas phase, 298.15 K)

C16H24F2N4O2 (±1 kcal/mol)

isomer: ΔH relative to the lowest isomer listed (kcal/mol)
CO[C@@H]1C[C@@](/C=C/CN(CO)c2c[nH]nn2)(C(F)F)CC[C@H]2C[C@H]21: 47.8
CO[C@@]12C[C@@H](C)O[C@@H]1CN[C@@H](NCc1ccccn1)N[C@@H]2C(F)F: 0.0

C18H24N2O2 (±0.9 kcal/mol)

C=C[C@@H]1CC[C@]2(C#C[C@@H]3COC[C@@H](C#N)C3)CCNC[C@H]2O1: 96.9
N[C@@H]1COCCc2ccc(/C=N/[C@H]3CCC[C@@H]4OC[C@H]34)cc21: 65.7
C[C@@H]1CC[C@@H](C(=O)c2cc3cc(C(C)(C)C)cnc3o2)NC1: 28.5
O=C(OC1Cc2ccccc2C1)N1CC[C@@H]2NCCC[C@H]2C1: 7.0
CC(C)(C)[C@H]1CC[C@H](OC(=O)c2nc3ccccc3[nH]2)CC1: 0.0

C7H11FO (±0.19 kcal/mol)

C=C(/C=C\CCO)CF: 3.1
C=C(/C=C/CCO)CF: 0.0

C11H15NSi (±0.6 kcal/mol)

Nc1ccc([C@@H]2C[C@@H]2/C=C/[SiH3])cc1: 24.1
Nc1ccc(/C=C/[C@@H]2C[C@H]2[SiH3])cc1: 21.7
C[Si](C)(C)CC#Cc1ccncc1: 2.2
Nc1ccc(C2=CCC[C@@H]2[SiH3])cc1: 0.8
C[Si](C)(C)C=C=Cc1ccncc1: 0.0

C12H18N4O5S (±0.3 kcal/mol)

CC(=O)N[C@@H]1C[C@@]2(S(=O)(=O)c3nonc3CN)COCC[C@H]12: 15.7
CC(=O)N[C@@H]1C[C@]2(S(=O)(=O)c3nonc3CN)COCC[C@@H]12: 15.4
CC(=O)N[C@@H]1C[C@]2(S(=O)(=O)c3nonc3CN)COCC[C@H]12: 1.8
CC(=O)N[C@@H]1C[C@@]2(S(=O)(=O)c3nonc3CN)COCC[C@@H]12: 0.0

C12H10N8 (±0.3 kcal/mol)

CNc1cc(/C=C\c2nnnc3nnncc23)ccn1: 1.9
CNc1cc(/C=C/c2nnnc3nnncc23)ccn1: 0.0

C8H13F2NO4 (±0.2 kcal/mol)

CCO[C@@H]1C[C@H]([N+](=O)[O-])CO[C@]1(F)CF: 5.2
CCO[C@@H]1C[C@H]([N+](=O)[O-])CO[C@@]1(F)CF: 1.8
CCO[C@@H]1C[C@@H]([N+](=O)[O-])CO[C@@]1(F)CF: 0.6
CCO[C@@H]1C[C@@H]([N+](=O)[O-])CO[C@]1(F)CF: 0.0

C10H13ClN2 (±0.6 kcal/mol)

CN(C)[C@@H]1N[C@@H]1c1ccc(Cl)cc1: 25.6
ClN1CCN(c2ccccc2)CC1: 25.3
CN(C)/C=N/Cc1ccc(Cl)cc1: 7.8
C/N=C(/CN)Cc1ccc(Cl)cc1: 7.0
CN(C)C(=N)Cc1ccc(Cl)cc1: 1.4
C/N=C(/CCCl)c1ccc(N)cc1: 0.0